Enthalpies of homolysis (calculated, gas phase, 298.15 K, machine-learned potential, ±0.5 kcal/mol):

CSC(C)CCC(N)=O

bond: radicals formed | enthalpy of homolysis (kcal/mol)
C-S: [CH3] + CC([S])CCC(N)=O | 73.7
C-S: C[S] + C[CH]CCC(N)=O | 73.5
C-C: CS[CH]CCC(N)=O + [CH3] | 82.8
C-C: C[CH]SC + [CH2]CC(N)=O | 83.6
C-C: [CH2]C(C)SC + [CH2]C(N)=O | 86.6
C-C: [CH2]CC(C)SC + N[C]=O | 88.8
C-N: CSC(C)CC[C]=O + [NH2] | 99.4
C-H: [CH2]SC(C)CCC(N)=O + [H] | 94.5
C-H: CS[C](C)CCC(N)=O + [H] | 92.2
C-H: [CH2]C(CCC(N)=O)SC + [H] | 100.8
C-H: CSC(C)[CH]CC(N)=O + [H] | 98.2
C-H: CSC(C)C[CH]C(N)=O + [H] | 94.4
N-H: CSC(C)CCC([NH])=O + [H] | 111.6

CSC(C)CCC1CC1

C-S: [CH3] + CC([S])CCC1CC1 | 73.3
C-S: C[S] + C[CH]CCC1CC1 | 71.7
C-C: CS[CH]CCC1CC1 + [CH3] | 82.3
C-C: C[CH]SC + [CH2]CC1CC1 | 81.9
C-C: [CH2]C(C)SC + [CH2]C1CC1 | 85.2
C-C: [CH2]CC(C)SC + [CH]1CC1 | 98.3
C-H: [CH2]SC(C)CCC1CC1 + [H] | 93.3
C-H: CS[C](C)CCC1CC1 + [H] | 91.9
C-H: [CH2]C(CCC1CC1)SC + [H] | 100.2
C-H: CSC(C)[CH]CC1CC1 + [H] | 97.4
C-H: CSC(C)C[CH]C1CC1 + [H] | 96.6
C-H: CSC(C)CC[C]1CC1 + [H] | 106.0
C-H: CSC(C)CCC1[CH]C1 + [H] | 108.9